# Calculated electron affinities of radicals (gas phase, 298.15 K, machine-learned potential, ±2 kJ/mol)

radical: anion; electron affinity (kJ/mol)
CSC1=CC(Cl)=C[N]1: CSc1cc(Cl)c[n-]1; 225
CSc1cc([NH])c2[nH]ncc2c1: CSc1cc([NH-])c2[nH]ncc2c1; 203
CSc1cc(N)c2c(c1)C=N[N]2: CSc1cc(N)c2[n-]ncc2c1; 264
CSc1cc([NH])c[nH]1: CSc1cc([NH-])c[nH]1; 93
CSC1=CC(N)=C[N]1: CSc1cc(N)c[n-]1; 168
CSc1cc([NH])cc(OC(C)(C=NO)S(N)(=O)=O)c1N(C)CN: CSc1cc([NH-])cc(OC(C)(C=NO)S(N)(=O)=O)c1N(C)CN; 213
CSc1cc(N)cc(OC(C)(C=N[O])S(N)(=O)=O)c1N(C)CN: CSc1cc(N)cc(OC(C)(C=N[O-])S(N)(=O)=O)c1N(C)CN; 264
CSc1cc(N)cc(OC(C)(C=NO)S([NH])(=O)=O)c1N(C)CN: CSc1cc(N)cc(OC(C)(C=NO)S([NH-])(=O)=O)c1N(C)CN; 374